## Isomers, computed (gas phase, 298.15 K)

### C6H9NO (±0.18 kcal/mol)

| isomer | enthalpy above the lowest of these (kcal/mol) |
| --- | --- |
| C=C(C)[C@H]1N[C@@H]1C=O | 0.0 |
| C=C(C)[C@H]1N[C@H]1C=O | 2.1 |

### C8H9NO4 (±0.6 kcal/mol)

| isomer | enthalpy above the lowest of these (kcal/mol) |
| --- | --- |
| COC(=O)c1ccc(C(=O)OC)[nH]1 | 0.0 |
| COC(=O)CC(=O)/C=C(\O)CC#N | 16.7 |
| COc1ccc(CO[N+](=O)[O-])cc1 | 110.6 |

### C5H9NO2S (±0.19 kcal/mol)

| isomer | enthalpy above the lowest of these (kcal/mol) |
| --- | --- |
| CC/C=N/OC(=O)CS | 0.0 |
| CC/C=N\OC(=O)CS | 0.7 |

### C8H9NO3 (±0.2 kcal/mol)

| isomer | enthalpy above the lowest of these (kcal/mol) |
| --- | --- |
| C=CO[C@H](C#N)/C=C/C(=O)OC | 0.0 |
| C=CO[C@H](C#N)/C=C\C(=O)OC | 0.3 |

### C12H12N2OS (±0.7 kcal/mol)

| isomer | enthalpy above the lowest of these (kcal/mol) |
| --- | --- |
| CC(=O)Nc1nc(Cc2ccccc2)cs1 | 0.0 |
| CSc1cccc(CC(=O)n2ccnc2)c1 | 16.9 |
| Cc1ccc(-c2nccc([S@](C)=O)n2)cc1 | 29.1 |
| Cc1ccc(/C=N/O)cc1Cc1ccns1 | 51.2 |

### C10H12O (±0.2 kcal/mol)

| isomer | enthalpy above the lowest of these (kcal/mol) |
| --- | --- |
| C#CC/C=C(/C(C)=O)C1CC1 | 0.0 |
| C#CC/C=C(\C(C)=O)C1CC1 | 0.5 |

### C6H8O4S (±0.5 kcal/mol)

| isomer | enthalpy above the lowest of these (kcal/mol) |
| --- | --- |
| CS[C@H]1C[C@H](C(=O)O)OC1=O | 0.0 |
| CC(=O)O[C@H]1C[C@H](S)OC1=O | 4.8 |
| CSCC(=O)C(=O)CC(=O)O | 11.5 |
| CSC(=O)/C=C\[C@H](O)C(=O)O | 11.6 |
| CC(=O)O/C=C/C(=O)OCS | 16.6 |
| CSCC(=O)OC(=O)CC=O | 17.3 |
| COC(=O)/C(O)=C/C(=O)CS | 19.9 |
| CS(=O)(=O)[C@H]1C=C(C(=O)O)C1 | 41.8 |
| CS(=O)(=O)CC=C=CC(=O)O | 45.6 |
| CS(=O)(=O)c1ccc(CO)o1 | 46.4 |
| C[S@](=O)C(=O)CCC(=O)C=O | 48.7 |
| C#C[C@H](O)C(=O)CS(C)(=O)=O | 70.4 |

### C19H34F2N2O (±0.3 kcal/mol)

| isomer | enthalpy above the lowest of these (kcal/mol) |
| --- | --- |
| CC(C)[C@]1(C)NCCC[C@H]1[C@H](C=O)C[C@H]1C[C@@H](C)[C@@H](F)[C@H](F)[C@@H]1N | 0.0 |
| CC(C)[C@]1(C)NCCC[C@H]1[C@H](C=O)C[C@H]1C[C@H](C)[C@@H](F)[C@H](F)[C@@H]1N | 2.8 |
| CC(C)[C@]1(C)NCCC[C@H]1[C@H](C=O)C[C@H]1C[C@@H](C)[C@@H](F)[C@H](F)[C@H]1N | 3.0 |
| CC(C)[C@]1(C)NCCC[C@H]1[C@H](C=O)C[C@H]1C[C@H](C)[C@@H](F)[C@@H](F)[C@H]1N | 5.8 |